Calculated acidities (gas phase, 298.15 K, from a machine-learned potential, ±2 kJ/mol)

CS(=O)(=O)C1CC(=O)N(S(C)(=O)=O)C1:

ion formed: atom | deprotonation enthalpy (kJ/mol)
CS(=O)(=O)C1[CH-]C(=O)N(S(C)(=O)=O)C1: C | 1409.5
[CH2-]S(=O)(=O)N1CC(S(C)(=O)=O)CC1=O: C | 1452.9
[CH2-]S(=O)(=O)C1CC(=O)N(S(C)(=O)=O)C1: C | 1457.0
CS(=O)(=O)[C-]1CC(=O)N(S(C)(=O)=O)C1: C | 1467.2

CS(=O)(=O)C1CC(=O)N(S)C1:

CS(=O)(=O)C1CC(=O)N([S-])C1: S | 1369.3
CS(=O)(=O)C1[CH-]C(=O)N(S)C1: C | 1450.7
[CH2-]S(=O)(=O)C1CC(=O)N(S)C1: C | 1484.0
CS(=O)(=O)[C-]1CC(=O)N(S)C1: C | 1485.0

CS(=O)(=O)C1CC(=O)N(c2ccccc2)C1:

CS(=O)(=O)C1[CH-]C(=O)N(c2ccccc2)C1: C | 1451.3
[CH2-]S(=O)(=O)C1CC(=O)N(c2ccccc2)C1: C | 1481.6
CS(=O)(=O)[C-]1CC(=O)N(c2ccccc2)C1: C | 1486.9

CS(=O)(=O)C1CNC(=O)C1:

CS(=O)(=O)C1C[N-]C(=O)C1: N | 1445.4
CS(=O)(=O)C1[CH-]C(=O)NC1: C | 1478.3
[CH2-]S(=O)(=O)C1CNC(=O)C1: C | 1491.2
CS(=O)(=O)[C-]1CNC(=O)C1: C | 1501.8

CS(=O)(=O)N1CC(C#N)CC1=O:

CS(=O)(=O)N1CC(C#N)[CH-]C1=O: C | 1433.0
[CH2-]S(=O)(=O)N1CC(C#N)CC1=O: C | 1465.5
CS(=O)(=O)N1C[C-](C#N)CC1=O: C | 1476.6

CS(=O)(=O)N1CC(C(F)(F)F)CC1=O:

CS(=O)(=O)N1CC(C(F)(F)F)[CH-]C1=O: C | 1446.1
[CH2-]S(=O)(=O)N1CC(C(F)(F)F)CC1=O: C | 1478.4

CS(=O)(=O)N1CC(C2CC2)CC1=O:

CS(=O)(=O)N1CC(C2CC2)[CH-]C1=O: C | 1482.9
[CH2-]S(=O)(=O)N1CC(C2CC2)CC1=O: C | 1506.0

CS(=O)(=O)N1CC(C=O)CC1=O:

CS(=O)(=O)N1CC(C=O)[CH-]C1=O: C | 1441.7
CS(=O)(=O)N1C[C-](C=O)CC1=O: C | 1445.2
[CH2-]S(=O)(=O)N1CC(C=O)CC1=O: C | 1482.6